**Conformers, computed (isolated molecules, atoms numbered as in the SMILES, hydrogens last, ±0.4 kJ/mol)**

Cc1ccc([C@H]2C[C@H]2/C=C\[S@@](C)=O)cc1:

conformer,shape,energy above the lowest (kJ/mol)
1,C4-C5-C6-C7 -149°; C7-C8-C9-C10 -145°; C9-C10-S11-C12 123°,0.00
2,C4-C5-C6-C7 39°; C7-C8-C9-C10 -151°; C9-C10-S11-C12 129°,0.03
3,C4-C5-C6-C7 31°; C7-C8-C9-C10 -147°; C9-C10-S11-C12 -126°,1.26
4,C4-C5-C6-C7 -138°; C7-C8-C9-C10 -174°; C9-C10-S11-C12 154°,2.15
5,C4-C5-C6-C7 -139°; C7-C8-C9-C10 13°; C9-C10-S11-C12 125°,6.07

Cc1ccc([C@H]2C[C@@H]2/C=C/[S@](C)=O)cc1:

conformer,shape,energy above the lowest (kJ/mol)
1,C4-C5-C6-C7 151°; C7-C8-C9-C10 149°; C9-C10-S11-C12 118°,0.00
2,C4-C5-C6-C7 -33°; C7-C8-C9-C10 -87°; C9-C10-S11-C12 117°,7.97
3,C4-C5-C6-C7 -30°; C7-C8-C9-C10 11°; C9-C10-S11-C12 -123°,10.37
4,C4-C5-C6-C7 76°; C7-C8-C9-C10 12°; C9-C10-S11-C12 -123°,15.50
5,C4-C5-C6-C7 -126°; C7-C8-C9-C10 -148°; C9-C10-S11-C12 118°,19.07

Cc1ccc([C@H]2C[C@H]2/C=C\[N+](=O)[O-])cc1:

conformer,shape,energy above the lowest (kJ/mol)
1,C4-C5-C6-C7 -151°; C7-C8-C9-C10 -144°; C9-C10-N11-O12 -4°,0.00
2,C4-C5-C6-C7 -149°; C7-C8-C9-C10 -147°; C9-C10-N11-O12 -6°,0.02
3,C4-C5-C6-C7 -148°; C7-C8-C9-C10 -147°; C9-C10-N11-O12 -179°,0.14

Cc1ccc([C@H]2C[C@@H]2/C=C\[N+](=O)[O-])cc1:

conformer,shape,energy above the lowest (kJ/mol)
1,C4-C5-C6-C7 -33°; C7-C8-C9-C10 149°; C9-C10-N11-O12 -2°,0.00
2,C4-C5-C6-C7 -107°; C7-C8-C9-C10 156°; C9-C10-N11-O12 -171°,2.27
3,C4-C5-C6-C7 -117°; C7-C8-C9-C10 156°; C9-C10-N11-O12 -169°,2.31
4,C4-C5-C6-C7 -136°; C7-C8-C9-C10 148°; C9-C10-N11-O12 4°,2.71

Cc1ccc(/C=C/[C@H]2C[C@H]2C2CC2)cc1:

conformer,shape,energy above the lowest (kJ/mol)
1,C4-C5-C6-C7 14°; C6-C7-C8-C9 21°; C9-C10-C11-C12 -112°,0.00
2,C4-C5-C6-C7 -161°; C6-C7-C8-C9 23°; C9-C10-C11-C12 -109°,0.22
3,C4-C5-C6-C7 17°; C6-C7-C8-C9 30°; C9-C10-C11-C12 8°,1.05
4,C4-C5-C6-C7 -169°; C6-C7-C8-C9 -120°; C9-C10-C11-C12 179°,4.63
5,C4-C5-C6-C7 6°; C6-C7-C8-C9 -121°; C9-C10-C11-C12 13°,6.39

Cc1ccc(/C=C/[C@H]2C[C@@H]2C2CC2)cc1:

conformer,shape,energy above the lowest (kJ/mol)
1,C4-C5-C6-C7 -165°; C6-C7-C8-C9 18°; C9-C10-C11-C12 56°,0.00
2,C4-C5-C6-C7 14°; C6-C7-C8-C9 17°; C9-C10-C11-C12 -127°,0.74
3,C4-C5-C6-C7 166°; C6-C7-C8-C9 -92°; C9-C10-C11-C12 55°,1.19
4,C4-C5-C6-C7 -17°; C6-C7-C8-C9 -95°; C9-C10-C11-C12 -60°,1.56